**Calculated geometry (gas phase, Å, at the energy minimum)**

OCCc1ccc(S)cc1, C8H10OS

20
OCCc1ccc(S)cc1 C8H10OS
H -2.1824 -0.0897 1.6066
C 1.6948 -1.0000 0.8590
C 2.0067 -1.2133 -0.4844
C 0.4403 -0.5266 1.2161
H -0.9519 -0.2858 -1.8489
S 3.6200 -1.8133 -0.8679
C -0.5345 -0.2583 0.2536
C -0.2101 -0.4792 -1.0845
C -1.8672 0.3163 0.6433
H 1.2680 -1.1175 -2.5011
C 1.0445 -0.9515 -1.4560
H 3.4621 -1.8322 -2.1945
O -1.4913 2.4527 -0.4843
H -2.7894 2.2267 1.0310
H -1.0959 2.1273 1.5244
H -0.6251 2.1347 -0.7514
H 0.2130 -0.3690 2.2629
H 2.4330 -1.2053 1.6229
C -1.8129 1.8378 0.7495
H -2.6217 0.0461 -0.0962

Rotational constants (GHz): 3.055, 0.540, 0.507

OCc1ccc(-c2ccc(F)cc2)cc1, C13H11FO

26
OCc1ccc(-c2ccc(F)cc2)cc1 C13H11FO
H 3.9155 1.9708 -1.9117
O 4.1348 2.4440 -1.1062
H 0.1287 -2.7100 -0.1546
C 1.2049 -0.2353 0.4761
C -2.4537 -0.6794 0.6519
H 3.1970 0.5503 0.5953
C 1.8688 1.9315 -0.3637
C -3.4386 -1.6349 0.8667
C -3.1086 -2.9687 0.7133
H 1.4595 -1.1531 0.9887
C -0.4225 1.1834 -0.5693
H -4.4417 -1.3602 1.1565
C 2.1816 0.7266 0.2670
C -1.1552 -1.0468 0.2890
C -0.1147 -0.0214 0.0633
H -1.6232 -4.4275 0.2381
C -1.8365 -3.3757 0.3562
H -2.6923 0.3660 0.7900
C 2.9304 2.9768 -0.5760
H 3.2133 3.4263 0.3752
H -1.4290 1.3582 -0.9246
F -4.0548 -3.8995 0.9181
H 0.3040 3.0670 -1.2889
H 2.5373 3.7726 -1.2145
C 0.5592 2.1450 -0.7822
C -0.8643 -2.4060 0.1462

Rotational constants (GHz): 2.529, 0.229, 0.215

OCc1ccc(-c2ccccc2)cc1, C13H12O

26
OCc1ccc(-c2ccccc2)cc1 C13H12O
C 0.8264 2.3676 -0.8160
C 3.1693 2.9314 -0.8313
H 0.8989 -0.5802 1.8127
C -2.0790 -0.8953 -0.6078
C 0.0283 0.1388 -0.0143
H -2.9090 -0.9881 -1.2968
C -2.0355 -1.6988 0.5272
H -3.7108 -2.3553 1.6925
C -3.1357 -2.6805 0.8265
C -0.9457 -1.5787 1.3907
O -2.6467 -3.9687 1.1696
C 0.0716 -0.6757 1.1224
C 1.1132 1.1023 -0.2974
C 3.4670 1.6744 -0.3169
H 1.6036 4.2528 -1.4721
C -1.0629 0.0160 -0.8748
H -3.8208 -2.7342 -0.0238
C 2.4476 0.7682 -0.0519
H 4.4943 1.3960 -0.1284
H -2.0621 -4.2549 0.4647
H 3.9615 3.6382 -1.0332
H 2.6883 -0.2153 0.3282
H -0.2030 2.6499 -0.9903
H -1.1023 0.6156 -1.7740
C 1.8451 3.2746 -1.0805
H -0.9017 -2.1999 2.2751

Rotational constants (GHz): 2.541, 0.304, 0.279

OCc1ccc(-c2cccs2)cc1, C11H10OS

23
OCc1ccc(-c2cccs2)cc1 C11H10OS
H 3.1295 -0.6316 -0.1985
C -1.8802 0.1002 0.8152
C 4.0391 1.3454 0.2014
C -0.9769 -1.4238 -0.8000
C 3.5858 2.5940 0.5187
H -2.7096 0.4521 1.4158
H 1.0674 -1.1083 -1.3497
C 1.7408 0.9644 0.2237
C -0.6484 0.7390 0.9059
C 0.4336 0.3069 0.1378
H -3.8127 -1.0583 -1.8914
C -2.0575 -0.9917 -0.0281
H -4.1304 -1.1489 0.4627
H 5.0848 1.1004 0.1002
H -3.3036 -2.6988 0.3199
O -3.8143 -1.9095 -1.4482
S 1.8778 2.6394 0.6074
H -0.5237 1.5715 1.5859
C 0.2477 -0.7801 -0.7253
H -1.1105 -2.2588 -1.4744
H 4.1610 3.4852 0.7018
C -3.3817 -1.7015 -0.1118
C 2.9822 0.4128 0.0308

Rotational constants (GHz): 2.500, 0.317, 0.291

OCc1ccc(B(O)O)cc1, C7H9BO3

20
OCc1ccc(B(O)O)cc1 C7H9BO3
H 1.1272 2.9801 -3.3495
B 0.5226 2.3163 -1.6367
H -0.2764 -3.4028 0.9785
O 0.9832 2.1419 -2.9059
C 0.2088 1.0449 -0.7822
H -0.2665 2.0752 1.0572
C 0.3132 -0.2247 -1.3605
H 0.6211 -0.3060 -2.3939
H -0.7531 0.0446 2.3364
C -0.6888 -2.5286 1.4893
H 0.0115 3.6551 -0.3020
H 0.1316 -2.3460 -1.0933
H -1.7697 -2.6575 1.5382
C 0.0377 -1.3728 -0.6276
C -0.1793 1.1149 0.5609
C -0.3560 -1.2855 0.7054
O -0.2591 -2.4735 2.8388
C -0.4591 -0.0276 1.2985
H 0.6920 -2.3464 2.8397
O 0.3590 3.5984 -1.1913

Rotational constants (GHz): 3.229, 0.523, 0.458

OCc1ccc([SiH3])cc1, C7H10OSi

19
OCc1ccc([SiH3])cc1 C7H10OSi
Si -1.3949 -1.4290 2.6995
H -2.1766 -2.6069 2.2712
H -0.3544 -1.8701 3.6490
H -2.3708 0.3762 0.5451
C -0.7142 0.8194 -0.7244
H 1.4321 2.3750 -1.9396
H -2.3147 -0.4878 3.3687
C 1.3006 1.3139 -2.1492
C 0.6462 0.6333 -0.9758
C -0.5793 -0.5981 1.2458
C -1.3148 0.2114 0.3686
H -1.2947 1.4401 -1.3935
O 0.5161 1.2639 -3.3297
C 0.7819 -0.7751 0.9842
H 2.2923 0.8842 -2.3157
C 1.3856 -0.1717 -0.1158
H 1.3814 -1.3920 1.6418
H 0.3376 0.3416 -3.5257
H 2.4405 -0.3283 -0.3043

Rotational constants (GHz): 4.410, 0.658, 0.590